## Calculated heats of reaction (gas phase, 298.15 K, machine-learned potential, ±2 kJ/mol)

reaction                                                          type                                                 reaction enthalpy (kJ/mol)  ΔG (kJ/mol)
CSCC(=O)NCO + hydrogen peroxide, OO ⇌ CS(=O)CC(=O)NCO + water, O  oxidation of the sulfur atom with hydrogen peroxide  -226.0                      -217.1
CSCC(=O)NCO + methane, C ⇌ CC(=O)NCO + dimethyl sulfide, CSC      exchange of groups with methane                      18.4                        7.5
CSCNC(=O)CBr + methane, C ⇌ bromoethane, CCBr + CSCNC=O           exchange of groups with methane                      28.5                        19.4
CSCNC(=O)CBr + methane, C ⇌ bromomethane, CBr + CSCNC(C)=O        exchange of groups with methane                      9.2                         0.4
CSCNC(=O)CC#N + water, O ⇌ CSCN + N#CCC(=O)O                      hydrolysis of the C(=O)-N bond                       37.7                        30.7
CSCNC(=O)CC#N + water, O ⇌ CSCNC(=O)CC(N)=O                       addition of water to the C≡N bond                    -86.3                       -36.8